Heats of reaction, calculated (isolated molecules, 298.15 K, ±3 kJ/mol):

reaction	type	reaction enthalpy (kJ/mol)	Gibbs energy of reaction (kJ/mol)
CC(CCS)S(C)(=O)=O + C (methane) -> CC (ethane) + CS(=O)(=O)CCCS	exchange of groups with methane	15	12
CC(CCS)S(C)(=O)=O + ClCl (chlorine) -> CC(Cl)(CCS)S(C)(=O)=O + Cl (hydrogen chloride)	chlorination of a saturated carbon	-115	-113
CC(CCS)[N+](=O)[O-] + ClCl (chlorine) -> O=[N+]([O-])C(CCl)CCS + Cl (hydrogen chloride)	chlorination of a saturated carbon	-104	-102
CC(CCS)[N+](=O)[O-] + 3 [H][H] (hydrogen) -> CC(N)CCS + 2 O (water)	reduction of the nitro group with hydrogen	-426	-413
CC(CN)CCBr + C (methane) -> CBr (bromomethane) + CCC(C)CN	exchange of groups with methane	22	15
CC(CN)CCBr + ClCl (chlorine) -> CC(Cl)(CN)CCBr + Cl (hydrogen chloride)	chlorination of a saturated carbon	-138	-135
CC(CN)CCC(N)=O + O (water) -> CC(CN)CCC(=O)O + N (ammonia)	hydrolysis of the C(=O)-N bond	3	3
CC(CN)CCC(N)=O + ClCl (chlorine) -> CC(Cl)(CN)CCC(N)=O + Cl (hydrogen chloride)	chlorination of a saturated carbon	-144	-144
CC(CN)CCF + ClCl (chlorine) -> CC(CCF)C(N)Cl + Cl (hydrogen chloride)	chlorination of a saturated carbon	-153	-151
CC(CN)CCF + C (methane) -> CCC(C)CN + CF (fluoromethane)	exchange of groups with methane	26	18
CC(CN)CCN(C)C + C (methane) -> CCCN + CCCN(C)C	exchange of groups with methane	19	6
CC(CN)CCN(C)C + ClCl (chlorine) -> CC(CN)CC(Cl)N(C)C + Cl (hydrogen chloride)	chlorination of a saturated carbon	-154	-152